**Bonds broken and formed, calculated (gas phase, 298.15 K, bond dissociation enthalpies in kJ/mol, machine-learned potential, ±2 kJ/mol)**

NC(=O)C(C(=O)O)C(=O)O + [H][H] -> O=C(O)CC(=O)O + NC=O
Broken: C-C in NC(=O)C(C(=O)O)C(=O)O 351, H-H in [H][H] 435
Formed: C-H in O=C(O)CC(=O)O 390, C-H in NC=O 393
ΔH = 786 - 783 = 3 kJ/mol